## Reaction enthalpies from bond strengths, calculated (gas phase, 298.15 K, bond dissociation enthalpies in kcal/mol, from a machine-learned potential, ±0.6 kcal/mol)

CC(CCCc1ccccc1)Cc1ccccc1 + hydrogen ([H][H]) → c1ccc(CCCCCc2ccccc2)cc1 + methane (C)
Broken: C-C in CC(CCCc1ccccc1)Cc1ccccc1 87.5, H-H in hydrogen ([H][H]) 104.1
Formed: C-H in c1ccc(CCCCCc2ccccc2)cc1 97.0, C-H in methane (C) 104.7
ΔH = 191.6 - 201.7 = -10.1 kcal/mol

CC(CCCc1ccccc1)N(C)C + chlorine (ClCl) → CC(Cl)N(C)C + ClCCCc1ccccc1
Broken: C-C in CC(CCCc1ccccc1)N(C)C 80.8, Cl-Cl in chlorine (ClCl) 57.8
Formed: C-Cl in CC(Cl)N(C)C 83.5, C-Cl in ClCCCc1ccccc1 86.0
ΔH = 138.6 - 169.5 = -30.9 kcal/mol